# Conformers (computed, gas phase, atoms numbered as in the SMILES, hydrogens last, from a machine-learned potential, ±0.1 kcal/mol)

## CC(=O)N[C@@H]1CN(CNc2ccnc(C#N)c2)[C@@]2(CN)SCO[C@H]12

| conformer | shape | ΔE (kcal/mol) |
| --- | --- | --- |
| 1 | C1-C2-N4-C5 -180°; C2-N4-C5-C6 -72°; C6-N7-C8-N9 70°; N7-C8-N9-C10 61°; C8-N9-C10-C11 13°; hydrogen bond N4-H···N20 2.08 Å | 0.00 |
| 2 | C1-C2-N4-C5 -170°; C2-N4-C5-C6 -70°; C6-N7-C8-N9 68°; N7-C8-N9-C10 62°; C8-N9-C10-C11 10° | 0.01 |
| 3 | C1-C2-N4-C5 -177°; C2-N4-C5-C6 -76°; C6-N7-C8-N9 74°; N7-C8-N9-C10 -178°; C8-N9-C10-C11 -168°; hydrogen bond N4-H···N20 2.08 Å | 1.53 |
| 4 | C1-C2-N4-C5 -174°; C2-N4-C5-C6 -69°; C6-N7-C8-N9 176°; N7-C8-N9-C10 -75°; C8-N9-C10-C11 -165° | 1.88 |
| 5 | C1-C2-N4-C5 -178°; C2-N4-C5-C6 -74°; C6-N7-C8-N9 75°; N7-C8-N9-C10 -89°; C8-N9-C10-C11 -24°; hydrogen bond N4-H···N20 2.08 Å | 2.07 |

## CC(=O)N[C@@H]1CN(CNc2ccnc(C#N)c2)[C@]2(CN)SCO[C@@H]12

| conformer | shape | ΔE (kcal/mol) |
| --- | --- | --- |
| 1 | C1-C2-N4-C5 15°; C2-N4-C5-C6 -163°; C6-N7-C8-N9 59°; N7-C8-N9-C10 -90°; C8-N9-C10-C11 170°; hydrogen bond N9-H···N20 2.04 Å | 0.00 |
| 2 | C1-C2-N4-C5 -170°; C2-N4-C5-C6 -69°; C6-N7-C8-N9 -72°; N7-C8-N9-C10 180°; C8-N9-C10-C11 168° | 0.82 |
| 3 | C1-C2-N4-C5 -169°; C2-N4-C5-C6 -63°; C6-N7-C8-N9 170°; N7-C8-N9-C10 -56°; C8-N9-C10-C11 167° | 1.49 |
| 4 | C1-C2-N4-C5 13°; C2-N4-C5-C6 -163°; C6-N7-C8-N9 -68°; N7-C8-N9-C10 -74°; C8-N9-C10-C11 -168° | 1.86 |
| 5 | C1-C2-N4-C5 -172°; C2-N4-C5-C6 -69°; C6-N7-C8-N9 -170°; N7-C8-N9-C10 -165°; C8-N9-C10-C11 -173° | 1.93 |

## CC(=O)N[C@@H]1CN(CNc2ccnc(C#N)c2)[C@]2(CN)SCO[C@H]12

| conformer | shape | ΔE (kcal/mol) |
| --- | --- | --- |
| 1 | C1-C2-N4-C5 176°; C2-N4-C5-C6 -69°; C6-N7-C8-N9 -65°; N7-C8-N9-C10 -49°; C8-N9-C10-C11 161° | 0.00 |
| 2 | C1-C2-N4-C5 -171°; C2-N4-C5-C6 -150°; C6-N7-C8-N9 141°; N7-C8-N9-C10 154°; C8-N9-C10-C11 16°; hydrogen bond N9-H···N20 2.10 Å | 0.30 |
| 3 | C1-C2-N4-C5 -174°; C2-N4-C5-C6 -76°; C6-N7-C8-N9 80°; N7-C8-N9-C10 -178°; C8-N9-C10-C11 16° | 1.83 |
| 4 | C1-C2-N4-C5 7°; C2-N4-C5-C6 -80°; C6-N7-C8-N9 66°; N7-C8-N9-C10 63°; C8-N9-C10-C11 13° | 3.58 |
| 5 | C1-C2-N4-C5 -176°; C2-N4-C5-C6 -77°; C6-N7-C8-N9 61°; N7-C8-N9-C10 179°; C8-N9-C10-C11 -171°; hydrogen bond N9-H···N20 2.02 Å | 3.73 |

## CC(=O)N[C@@H]1CN[C@H](C(C)C)[C@@H]2C[C@@H](N)C[C@]23CCCC[C@@H]13

| conformer | shape | ΔE (kcal/mol) |
| --- | --- | --- |
| 1 | C1-C2-N4-C5 -175°; C2-N4-C5-C6 -142°; N7-C8-C9-C10 147°; C13-C14-N15-H43 -59°; C16 on C17 axial; C12 on C17 equatorial; C5 on C22 equatorial | 0.00 |
| 2 | C1-C2-N4-C5 -175°; C2-N4-C5-C6 -143°; N7-C8-C9-C10 148°; C13-C14-N15-H43 64°; C16 on C17 axial; C12 on C17 equatorial; C5 on C22 equatorial | 0.03 |
| 3 | C1-C2-N4-C5 177°; C2-N4-C5-C6 -72°; N7-C8-C9-C10 149°; C13-C14-N15-H43 172°; C16 on C17 axial; C12 on C17 equatorial; C5 on C22 equatorial | 0.12 |
| 4 | C1-C2-N4-C5 -179°; C2-N4-C5-C6 64°; N7-C8-C9-C10 149°; C13-C14-N15-H43 173°; C16 on C17 axial; C12 on C17 equatorial; C5 on C22 equatorial | 0.44 |
| 5 | C1-C2-N4-C5 177°; C2-N4-C5-C6 -82°; N7-C8-C9-C10 45°; C13-C14-N15-H43 57°; C16 on C17 axial; C12 on C17 equatorial; C5 on C22 equatorial | 1.45 |

## CC(=O)N[C@@H]1CN[C@H](C(C)C)[C@@H]2C[C@@H](N)C[C@]23CCCC[C@H]13

| conformer | shape | ΔE (kcal/mol) |
| --- | --- | --- |
| 1 | C1-C2-N4-C5 174°; C2-N4-C5-C6 -128°; N7-C8-C9-C10 -60°; C13-C14-N15-H43 -71°; C16 on C17 axial; C12 on C17 equatorial; C5 on C22 axial | 0.00 |
| 2 | C1-C2-N4-C5 176°; C2-N4-C5-C6 -129°; N7-C8-C9-C10 64°; C13-C14-N15-H43 172°; C16 on C17 axial; C12 on C17 equatorial; C5 on C22 axial | 0.02 |
| 3 | C1-C2-N4-C5 176°; C2-N4-C5-C6 -130°; N7-C8-C9-C10 142°; C13-C14-N15-H43 -62°; C16 on C17 axial; C12 on C17 equatorial; C5 on C22 axial | 0.89 |
| 4 | C1-C2-N4-C5 -5°; C2-N4-C5-C6 -119°; N7-C8-C9-C10 -60°; C13-C14-N15-H43 56°; C16 on C17 axial; C12 on C17 equatorial; C5 on C22 axial | 4.20 |
| 5 | C1-C2-N4-C5 -178°; C2-N4-C5-C6 -147°; N7-C8-C9-C10 -51°; C13-C14-N15-H43 -73° | 4.63 |

## CC(=O)N[C@@H]1CN[C@@](/C=N/c2cc[nH]n2)(B(O)O)N1

| conformer | shape | ΔE (kcal/mol) |
| --- | --- | --- |
| 1 | C1-C2-N4-C5 169°; C2-N4-C5-C6 51°; N7-C8-C9-N10 117°; C9-N10-C11-C12 158°; N7-C8-B16-O17 151°; hydrogen bond N7-H···O3 2.07 Å; hydrogen bond O18-H···N7 2.28 Å | 0.00 |
| 2 | C1-C2-N4-C5 -174°; C2-N4-C5-C6 -107°; N7-C8-C9-N10 15°; C9-N10-C11-C12 8°; N7-C8-B16-O17 9°; hydrogen bond O17-H···N7 2.11 Å | 0.88 |
| 3 | C1-C2-N4-C5 -171°; C2-N4-C5-C6 -68°; N7-C8-C9-N10 160°; C9-N10-C11-C12 -18°; N7-C8-B16-O17 -156°; hydrogen bond O17-H···N10 1.96 Å; hydrogen bond O18-H···N7 2.20 Å | 2.08 |
| 4 | C1-C2-N4-C5 165°; C2-N4-C5-C6 51°; N7-C8-C9-N10 -150°; C9-N10-C11-C12 157°; N7-C8-B16-O17 154°; hydrogen bond N7-H···O3 2.09 Å; hydrogen bond O18-H···N7 2.20 Å | 2.91 |
| 5 | C1-C2-N4-C5 180°; C2-N4-C5-C6 -73°; N7-C8-C9-N10 -2°; C9-N10-C11-C12 0°; N7-C8-B16-O17 -94°; hydrogen bond N7-H···N10 2.13 Å | 4.90 |